# Bond dissociation enthalpy by substituent (computed, isolated molecules, 298.15 K, machine-learned potential, ±0.02 eV)

substituent	molecule	product	bond dissociation enthalpy (eV)
cyclopropyl	Fc1nc2ccc(C3CC3)cc2[nH]1	Fc1nc2ccc(C3CC3)[c]c2[nH]1 + [H]	4.922
acetyl	CC(=O)c1ccc2nc(F)[nH]c2c1	CC(=O)c1[c]c2[nH]c(F)nc2cc1 + [H]	4.931
ethyl	CCc1ccc2nc(F)[nH]c2c1	CCc1[c]c2[nH]c(F)nc2cc1 + [H]	4.931
methyl	Cc1ccc2nc(F)[nH]c2c1	Cc1[c]c2[nH]c(F)nc2cc1 + [H]	4.932
phenyl	Fc1nc2ccc(-c3ccccc3)cc2[nH]1	Fc1nc2ccc(-c3ccccc3)[c]c2[nH]1 + [H]	4.936
methoxy	COc1ccc2nc(F)[nH]c2c1	COc1[c]c2[nH]c(F)nc2cc1 + [H]	4.942
acetoxy	CC(=O)Oc1ccc2nc(F)[nH]c2c1	CC(=O)Oc1[c]c2[nH]c(F)nc2cc1 + [H]	4.944
aminomethyl	NCc1ccc2nc(F)[nH]c2c1	NCc1[c]c2[nH]c(F)nc2cc1 + [H]	4.949
mercapto	Fc1nc2ccc(S)cc2[nH]1	Fc1nc2ccc(S)[c]c2[nH]1 + [H]	4.949
acetamido	CC(=O)Nc1ccc2nc(F)[nH]c2c1	CC(=O)Nc1[c]c2[nH]c(F)nc2cc1 + [H]	4.954
methylthio	CSc1ccc2nc(F)[nH]c2c1	CSc1[c]c2[nH]c(F)nc2cc1 + [H]	4.964
amino	Nc1ccc2nc(F)[nH]c2c1	Nc1[c]c2[nH]c(F)nc2cc1 + [H]	4.966
hydroxymethyl	OCc1ccc2nc(F)[nH]c2c1	OCc1[c]c2[nH]c(F)nc2cc1 + [H]	4.977
bromo	Fc1nc2ccc(Br)cc2[nH]1	Fc1nc2ccc(Br)[c]c2[nH]1 + [H]	4.990
ethynyl	C#Cc1ccc2nc(F)[nH]c2c1	C#Cc1[c]c2[nH]c(F)nc2cc1 + [H]	4.992
formyl	O=Cc1ccc2nc(F)[nH]c2c1	O=Cc1[c]c2[nH]c(F)nc2cc1 + [H]	4.994
trifluoromethyl	Fc1nc2ccc(C(F)(F)F)cc2[nH]1	Fc1nc2ccc(C(F)(F)F)[c]c2[nH]1 + [H]	5.001
chloro	Fc1nc2ccc(Cl)cc2[nH]1	Fc1nc2ccc(Cl)[c]c2[nH]1 + [H]	5.013
cyano	N#Cc1ccc2nc(F)[nH]c2c1	N#Cc1[c]c2[nH]c(F)nc2cc1 + [H]	5.013
methylsulfonyl	CS(=O)(=O)c1ccc2nc(F)[nH]c2c1	CS(=O)(=O)c1[c]c2[nH]c(F)nc2cc1 + [H]	5.024

substituent	molecule	product	bond dissociation enthalpy (eV)
methylthio	COC(=O)c1ccncc1SC	COC(=O)c1c[c]ncc1SC + [H]	4.674
methoxycarbonyl	COC(=O)c1ccncc1C(=O)OC	COC(=O)c1c[c]ncc1C(=O)OC + [H]	4.678
methylsulfonyl	COC(=O)c1ccncc1S(C)(=O)=O	COC(=O)c1c[c]ncc1S(C)(=O)=O + [H]	4.679
acetyl	COC(=O)c1ccncc1C(C)=O	COC(=O)c1c[c]ncc1C(C)=O + [H]	4.680
carboxy	COC(=O)c1ccncc1C(=O)O	COC(=O)c1c[c]ncc1C(=O)O + [H]	4.680
isopropyl	COC(=O)c1ccncc1C(C)C	COC(=O)c1c[c]ncc1C(C)C + [H]	4.681
aminomethyl	COC(=O)c1ccncc1CN	COC(=O)c1c[c]ncc1CN + [H]	4.682
formyl	COC(=O)c1ccncc1C=O	COC(=O)c1c[c]ncc1C=O + [H]	4.684
methyl	COC(=O)c1ccncc1C	COC(=O)c1c[c]ncc1C + [H]	4.687
vinyl	C=Cc1cnccc1C(=O)OC	C=Cc1cn[c]cc1C(=O)OC + [H]	4.691
trifluoromethyl	COC(=O)c1ccncc1C(F)(F)F	COC(=O)c1c[c]ncc1C(F)(F)F + [H]	4.695
ethynyl	C#Cc1cnccc1C(=O)OC	C#Cc1cn[c]cc1C(=O)OC + [H]	4.703
bromo	COC(=O)c1ccncc1Br	COC(=O)c1c[c]ncc1Br + [H]	4.707
acetoxy	COC(=O)c1ccncc1OC(C)=O	COC(=O)c1c[c]ncc1OC(C)=O + [H]	4.710
cyano	COC(=O)c1ccncc1C#N	COC(=O)c1c[c]ncc1C#N + [H]	4.715
methoxy	COC(=O)c1ccncc1OC	COC(=O)c1c[c]ncc1OC + [H]	4.715
chloro	COC(=O)c1ccncc1Cl	COC(=O)c1c[c]ncc1Cl + [H]	4.715
hydroxy	COC(=O)c1ccncc1O	COC(=O)c1c[c]ncc1O + [H]	4.734
fluoro	COC(=O)c1ccncc1F	COC(=O)c1c[c]ncc1F + [H]	4.736
amino	COC(=O)c1ccncc1N	COC(=O)c1c[c]ncc1N + [H]	4.747